## Calculated conformers of C[C@@H](CC#N)c1ccncn1 (gas phase, atoms numbered as in the SMILES, hydrogens last, from a machine-learned potential, ±0.1 kcal/mol)

conformer: shape, energy above the lowest (kcal/mol)
- 1: C1-C2-C3-C4 -175°; C1-C2-C6-C7 120°, 0.00
- 2: C1-C2-C3-C4 -63°; C1-C2-C6-C7 101°, 0.04
- 3: C1-C2-C3-C4 61°; C1-C2-C6-C7 -13°, 0.35
- 4: C1-C2-C3-C4 -60°; C1-C2-C6-C7 -3°, 0.71